Calculated proton affinities of C[Si](C)(C)CN=C=O (gas phase, 298.15 K, ±1.9 kJ/mol)

| ion formed | atom | proton affinity (kJ/mol) |
| --- | --- | --- |
| C[Si](C)(C)C[NH+]=C=O | N | 803 |
| C[Si](C)(C)CN=C=[OH+] | O | 764 |